# Reaction energies (computed, gas phase, 298.15 K, machine-learned potential, ±3 kJ/mol)

reaction	type	heat of reaction (kJ/mol)	Gibbs energy of reaction (kJ/mol)
CCC=CCN(C)C + O = CCC(O)CCN(C)C	addition of water to the C=C bond	-46.3	5.7
O=C(Cc1ccco1)CC(O)CCl + O[N+](=O)[O-] = O=C(Cc1occc1[N+](=O)[O-])CC(O)CCl + O	nitration of the aromatic ring with nitric acid	-114.9	-106.4
COC(=O)c1cnc(C=O)nc1 + NO = COC(=O)c1cnc(C=NO)nc1 + O	oxime formation	-68.3	-58.3
C#Cc1sc(O)cc1F + [H][H] = C=Cc1sc(O)cc1F	hydrogenation of the C#C bond to C=C	-180.5	-143.4
CC(=O)OCC(C)S(C)(=O)=O + O = CC(=O)O + CC(CO)S(C)(=O)=O	hydrolysis of the C(=O)-O bond	10.0	0.1
CC(c1ccccc1)c1cc(C(C)(C)C)nn1CO + C = CC(C)C + Cc1cc(C(C)c2ccccc2)n(CO)n1	exchange of groups with methane	18.1	6.4
O=C(O)C1CCCOCC1 + CO = COC(=O)C1CCCOCC1 + O	esterification with methanol	-20.3	-15.4
NCCC(C=O)=NO + ClCl = NC(Cl)CC(C=O)=NO + Cl	chlorination of a saturated carbon	-149.5	-146.7
CC(=O)OCNc1cccc(N)c1 + ClCl = CC(=O)OCNc1cc(N)cc(Cl)c1 + Cl	chlorination of the aromatic ring	-125.3	-122.6
COC(=O)CNc1cccc(C(F)(F)F)c1 + C = COC(=O)CNc1cccc(C)c1 + FC(F)F	exchange of groups with methane	25.6	15.0
OB(O)C1=CCCC1 + [H][H] = OB(O)C1CCCC1	hydrogenation of the C=C bond	-90.7	-55.6